Bond lengths and angles of N#CC1CN(C(=O)N[C@H]2CCCCC[C@@H]2C#Cc2ccccn2)C1 (calculated, isolated molecules, atoms numbered as in the SMILES, hydrogens last):

{"bond": "N1#C2", "length_angstrom": 1.157}
{"bond": "C2-C3", "length_angstrom": 1.452}
{"bond": "C3-C4", "length_angstrom": 1.549}
{"bond": "C4-N5", "length_angstrom": 1.472}
{"bond": "N5-C6", "length_angstrom": 1.377}
{"bond": "C6=O7", "length_angstrom": 1.220}
{"bond": "C6-N8", "length_angstrom": 1.370}
{"bond": "N8-C9", "length_angstrom": 1.461}
{"bond": "C9-C10", "length_angstrom": 1.527}
{"bond": "C10-C11", "length_angstrom": 1.527}
{"bond": "C11-C12", "length_angstrom": 1.529}
{"bond": "C12-C13", "length_angstrom": 1.529}
{"bond": "C13-C14", "length_angstrom": 1.528}
{"bond": "C14-C15", "length_angstrom": 1.540}
{"bond": "C15-C16", "length_angstrom": 1.462}
{"bond": "C16#C17", "length_angstrom": 1.210}
{"bond": "C17-C18", "length_angstrom": 1.434}
{"bond": "C18:C19", "length_angstrom": 1.397}
{"bond": "C19:C20", "length_angstrom": 1.386}
{"bond": "C20:C21", "length_angstrom": 1.388}
{"bond": "C21:C22", "length_angstrom": 1.391}
{"bond": "C22:N23", "length_angstrom": 1.335}
{"bond": "N5-C24", "length_angstrom": 1.464}
{"bond": "C24-C3", "length_angstrom": 1.551}
{"bond": "C15-C9", "length_angstrom": 1.551}
{"bond": "N23:C18", "length_angstrom": 1.344}

{"angle": "N1-C2-C3", "value_degrees": 178.6}
{"angle": "C2-C3-C4", "value_degrees": 118.0}
{"angle": "C2-C3-C24", "value_degrees": 118.6}
{"angle": "C4-C3-C24", "value_degrees": 87.0}
{"angle": "C3-C4-N5", "value_degrees": 87.2}
{"angle": "C4-N5-C6", "value_degrees": 127.4}
{"angle": "C4-N5-C24", "value_degrees": 93.2}
{"angle": "C6-N5-C24", "value_degrees": 121.7}
{"angle": "N5-C6-O7", "value_degrees": 121.3}
{"angle": "N5-C6-N8", "value_degrees": 114.3}
{"angle": "O7-C6-N8", "value_degrees": 124.3}
{"angle": "C6-N8-C9", "value_degrees": 120.9}
{"angle": "N8-C9-C10", "value_degrees": 109.1}
{"angle": "N8-C9-C15", "value_degrees": 112.8}